# Computed reaction enthalpies from bond strengths (isolated molecules, 298.15 K, bond dissociation enthalpies in kcal/mol, ±0.6 kcal/mol)

c1cc(C2=NCCO2)ccn1 + Cl -> ClC1CN=C(c2ccncc2)O1 + [H][H]: ΔH 12.4 kcal/mol
  broken: C-H in c1cc(C2=NCCO2)ccn1 95.4, Cl-H in Cl 103.0
  formed: C-Cl in ClC1CN=C(c2ccncc2)O1 81.9, H-H in [H][H] 104.1

c1ccc(C2=NCCO2)cc1 + CCl -> C + ClC1CN=C(c2ccccc2)O1: ΔH -8.1 kcal/mol
  broken: H-C in c1ccc(C2=NCCO2)cc1 95.2, C-Cl in CCl 83.6
  formed: H-C in C 104.7, C-Cl in ClC1CN=C(c2ccccc2)O1 82.2

c1ccc(OC2=NCCO2)cc1 + S -> SC1=NCCO1 + Oc1ccccc1: ΔH -0.6 kcal/mol
  broken: C-O in c1ccc(OC2=NCCO2)cc1 87.2, S-H in S 90.9
  formed: C-S in SC1=NCCO1 91.1, O-H in Oc1ccccc1 87.6